Enthalpies of isomers, calculated (isolated molecules, 298.15 K)

C8H12O (±0.8 kJ/mol):

{"isomer": "C=C[C@H]1CCC[C@@H]1C=O", "delta_h_relative_to_the_lowest_isomer_listed_kj_per_mol": 0.0}
{"isomer": "C=C[C@H]1CCC[C@H]1C=O", "delta_h_relative_to_the_lowest_isomer_listed_kj_per_mol": 6.0}

C15H12N4O2 (±1.3 kJ/mol):

{"isomer": "C(=N\\c1cnc2ncccc2c1)/N1COc2cocc2C1", "delta_h_relative_to_the_lowest_isomer_listed_kj_per_mol": 0.0}
{"isomer": "C(=N/c1cnc2ncccc2c1)/N1COc2cocc2C1", "delta_h_relative_to_the_lowest_isomer_listed_kj_per_mol": 21.5}

C9H14N6O (±3 kJ/mol):

{"isomer": "N[C@H]1NCNC[C@H]1NC(=O)c1ccncn1", "delta_h_relative_to_the_lowest_isomer_listed_kj_per_mol": 0.0}
{"isomer": "O=C(Nc1ccnnn1)NC1CCNCC1", "delta_h_relative_to_the_lowest_isomer_listed_kj_per_mol": 118.8}
{"isomer": "O=C(Cc1ncn[nH]1)[C@H]1NN[C@@H]2NCC[C@@H]21", "delta_h_relative_to_the_lowest_isomer_listed_kj_per_mol": 146.2}
{"isomer": "c1nc(/N=N/[C@H]2CNC[C@H]3OCC[C@H]32)n[nH]1", "delta_h_relative_to_the_lowest_isomer_listed_kj_per_mol": 233.0}
{"isomer": "CC(=O)[C@]1(N)C[C@@H](/N=C/c2nn[nH]n2)[C@@H]1C", "delta_h_relative_to_the_lowest_isomer_listed_kj_per_mol": 247.0}

C9H8ClNO2 (±1 kJ/mol):

{"isomer": "O=C(O)/C=N/Cc1ccc(Cl)cc1", "delta_h_relative_to_the_lowest_isomer_listed_kj_per_mol": 0.0}
{"isomer": "O=C(O)/C=N\\Cc1ccc(Cl)cc1", "delta_h_relative_to_the_lowest_isomer_listed_kj_per_mol": 19.1}